Tautomers (computed, isolated molecules, 298.15 K, from a machine-learned potential, ±1.9 kJ/mol):

tautomer A	tautomer B	ΔH (A to B) (kJ/mol)	ΔG (A to B) (kJ/mol)
C=CC1CC(=O)N(OC)C1	C=CC1C=C(O)N(OC)C1	83	83